Computed proton affinities (isolated molecules, 298.15 K, from a machine-learned potential, ±0.6 kcal/mol):

C#Cc1cccc(C(=O)NCC)c1:

| ion formed | atom | proton affinity (kcal/mol) |
| --- | --- | --- |
| C#Cc1cccc(C(=[OH+])NCC)c1 | O | 217.6 |

COC(=O)CC=Cc1cccc(NC(C)=O)c1:

| ion formed | atom | proton affinity (kcal/mol) |
| --- | --- | --- |
| COC(=O)CC=Cc1cccc(NC(C)=[OH+])c1 | O | 223.2 |
| COC(=[OH+])CC=Cc1cccc(NC(C)=O)c1 | O | 208.3 |

C=CC(OC(C)=N)c1ccncc1:

| ion formed | atom | proton affinity (kcal/mol) |
| --- | --- | --- |
| C=CC(OC(C)=N)c1cc[nH+]cc1 | N | 230.3 |
| C=CC(OC(C)=[NH2+])c1ccncc1 | N | 225.6 |
| C=CC([OH+]C(C)=N)c1ccncc1 | O | 187.6 |

CSC1CCCOC1C=O:

| ion formed | atom | proton affinity (kcal/mol) |
| --- | --- | --- |
| C[SH+]C1CCCOC1C=O | S | 203.8 |
| CSC1CCCOC1C=[OH+] | O | 199.8 |
| CSC1CCC[OH+]C1C=O | O | 198.5 |

COC(=O)c1cccc2cc(O)[nH]c12:

| ion formed | atom | proton affinity (kcal/mol) |
| --- | --- | --- |
| COC(=[OH+])c1cccc2cc(O)[nH]c12 | O | 206.2 |
| C[OH+]C(=O)c1cccc2cc(O)[nH]c12 | O | 185.5 |
| COC(=O)c1cccc2cc([OH2+])[nH]c12 | O | 172.1 |

CC(=O)C=CO[Si](C)(C)C:

| ion formed | atom | proton affinity (kcal/mol) |
| --- | --- | --- |
| CC(=[OH+])C=CO[Si](C)(C)C | O | 221.8 |

C=CC1CCN(C(F)(F)F)C(=O)C1:

| ion formed | atom | proton affinity (kcal/mol) |
| --- | --- | --- |
| C=CC1CCN(C(F)(F)F)C(=[OH+])C1 | O | 207.2 |

COc1n[nH]c2ccccc12:

| ion formed | atom | proton affinity (kcal/mol) |
| --- | --- | --- |
| COc1[nH+][nH]c2ccccc12 | N | 218.1 |
| C[OH+]c1n[nH]c2ccccc12 | O | 185.3 |

CC#CC1C(=O)NC(=O)C1c1ccncc1:

| ion formed | atom | proton affinity (kcal/mol) |
| --- | --- | --- |
| CC#CC1C(=O)NC(=O)C1c1cc[nH+]cc1 | N | 224.8 |
| CC#CC1C(=[OH+])NC(=O)C1c1ccncc1 | O | 199.0 |
| CC#CC1C(=O)NC(=[OH+])C1c1ccncc1 | O | 198.0 |